Proton affinities, computed (isolated molecules, 298.15 K, machine-learned potential, ±0.5 kcal/mol)

**O=CC(O)C(O)C=O**

ion formed	atom	proton affinity (kcal/mol)
O=CC(O)C([OH2+])C=O	O	187.7

**O=CC(O)C(O)CC(=O)O**

ion formed	atom	proton affinity (kcal/mol)
O=CC(O)C(O)CC(O)=[OH+]	O	199.5

**O=CC(O)C(O)CCO**

ion formed	atom	proton affinity (kcal/mol)
O=CC([OH2+])C(O)CCO	O	207.6
O=CC(O)C([OH2+])CCO	O	206.9
O=CC(O)C(O)CC[OH2+]	O	205.3
OCCC(O)C(O)C=[OH+]	O	201.3

**O=CC(O)C(O)CCl**

ion formed	atom	proton affinity (kcal/mol)
O=CC(O)C([OH2+])CCl	O	192.0
OC(C=[OH+])C(O)CCl	O	189.1
O=CC([OH2+])C(O)CCl	O	187.8